**Dissociation curves of water, O and pyrrole, c1cc[nH]c1, O···H (calculated, isolated molecules, molecules kept rigid in the shapes that they have in contact, zero with the same shapes far apart, ±0.1 kcal/mol)**

distance (Å)	energy (kcal/mol)
1.58	-1.6
1.78	-4.7
1.98	-5.4
2.18	-5.0
2.38	-4.4
2.68	-3.4
2.98	-2.6
3.48	-1.7
3.98	-1.1
4.98	-0.6
5.98	-0.3
7.98	-0.2